Conformers (computed, gas phase, atoms numbered as in the SMILES, hydrogens last, machine-learned potential, ±0.4 kJ/mol)

C(#C[C@H]1CCC[C@@H]2CCN[C@H]21)c1ncno1

conformer	shape	energy above the lowest (kJ/mol)
1	C2 on C3 axial; C8 on C7 equatorial; N10 on C11 equatorial	0.00
2	C2 on C3 axial; C8 on C7 equatorial; N10 on C11 equatorial	3.25
3	differs in other angles	25.00
4	differs in other angles	31.23

C[Si](C)(CF)NC(=O)CCn1cc(F)nn1

conformer	shape	energy above the lowest (kJ/mol)
1	C1-Si2-C4-F5 -176°; C1-Si2-N6-C7 -60°; Si2-N6-C7-O8 2°; N6-C7-C9-C10 -158°; C7-C9-C10-N11 69°	0.00
2	C1-Si2-C4-F5 -67°; C1-Si2-N6-C7 -61°; Si2-N6-C7-O8 -4°; N6-C7-C9-C10 -103°; C7-C9-C10-N11 55°	0.72
3	C1-Si2-C4-F5 -58°; C1-Si2-N6-C7 -174°; Si2-N6-C7-O8 -1°; N6-C7-C9-C10 -145°; C7-C9-C10-N11 65°	1.21
4	C1-Si2-C4-F5 -70°; C1-Si2-N6-C7 -63°; Si2-N6-C7-O8 -2°; N6-C7-C9-C10 -154°; C7-C9-C10-N11 69°	1.34
5	C1-Si2-C4-F5 -173°; C1-Si2-N6-C7 -60°; Si2-N6-C7-O8 3°; N6-C7-C9-C10 160°; C7-C9-C10-N11 -71°	2.14

O=C[C@H]1CN(C2CC2)CCO1

conformer	shape	energy above the lowest (kJ/mol)
1	O1-C2-C3-C4 46°; C4-N5-C6-C7 -153°; C2 on C3 equatorial; C6 on N5 equatorial	0.00
2	O1-C2-C3-C4 -119°; C4-N5-C6-C7 -153°; C2 on C3 equatorial; C6 on N5 equatorial	10.64
3	O1-C2-C3-C4 59°; C4-N5-C6-C7 151°; C2 on C3 equatorial; C6 on N5 axial	12.66
4	O1-C2-C3-C4 47°; C4-N5-C6-C7 75°; C2 on C3 equatorial; C6 on N5 equatorial	17.53

COC(=O)CC(=O)OC[C@H]1CO1

conformer	shape	energy above the lowest (kJ/mol)
1	C1-O2-C3-O4 0°; O2-C3-C5-C6 179°; C3-C5-C6-O7 100°; C5-C6-O8-C9 173°; C6-O8-C9-C10 -82°	0.00
2	C1-O2-C3-O4 -3°; O2-C3-C5-C6 -76°; C3-C5-C6-O7 -12°; C5-C6-O8-C9 178°; C6-O8-C9-C10 -79°	2.44
3	C1-O2-C3-O4 1°; O2-C3-C5-C6 -173°; C3-C5-C6-O7 -104°; C5-C6-O8-C9 -176°; C6-O8-C9-C10 -89°	2.93
4	C1-O2-C3-O4 4°; O2-C3-C5-C6 78°; C3-C5-C6-O7 8°; C5-C6-O8-C9 -178°; C6-O8-C9-C10 -180°	3.20

C[C@H]1C[C@@H](c2ccccc2)CC[C@H]1C(=O)O

conformer	shape	energy above the lowest (kJ/mol)
1	C3-C4-C5-C6 -119°; C12-C13-C14-O15 90°; C13-C14-O16-H34 177°; C1 on C2 equatorial; C5 on C4 equatorial; C14 on C13 axial	0.00
2	C3-C4-C5-C6 62°; C12-C13-C14-O15 -109°; C13-C14-O16-H34 -179°; C1 on C2 equatorial; C5 on C4 equatorial; C14 on C13 axial	6.28
3	C3-C4-C5-C6 62°; C12-C13-C14-O15 47°; C13-C14-O16-H34 0°; C1 on C2 equatorial; C5 on C4 equatorial; C14 on C13 axial	20.90
4	C3-C4-C5-C6 -126°; C12-C13-C14-O15 15°; C13-C14-O16-H34 -178°	22.89

CC(=O)N/C=C/C(=O)OC[S@](C)=O

conformer	shape	energy above the lowest (kJ/mol)
1	C1-C2-N4-C5 178°; C2-N4-C5-C6 -180°; C5-C6-C7-O8 0°; C6-C7-O9-C10 180°; C7-O9-C10-S11 -105°	0.00
2	C1-C2-N4-C5 178°; C2-N4-C5-C6 179°; C5-C6-C7-O8 -1°; C6-C7-O9-C10 179°; C7-O9-C10-S11 106°	1.94
3	C1-C2-N4-C5 178°; C2-N4-C5-C6 179°; C5-C6-C7-O8 -1°; C6-C7-O9-C10 -178°; C7-O9-C10-S11 85°	1.95
4	C1-C2-N4-C5 -177°; C2-N4-C5-C6 -179°; C5-C6-C7-O8 2°; C6-C7-O9-C10 -180°; C7-O9-C10-S11 -88°	2.65
5	C1-C2-N4-C5 0°; C2-N4-C5-C6 -180°; C5-C6-C7-O8 0°; C6-C7-O9-C10 -180°; C7-O9-C10-S11 -87°	2.79